Calculated reaction energies (gas phase, 298.15 K, from a machine-learned potential, ±0.6 kcal/mol)

| reaction | reaction enthalpy (kcal/mol) |
| --- | --- |
| O=C(O)CS(=O)C[SiH3] + water (O) → O=C(O)CSC[SiH3] + hydrogen peroxide (OO) | 54.7 |
| CNC(=O)CSC[SiH3] + water (O) → O=C(O)CSC[SiH3] + methylamine (CN) | 9.8 |